## Conformers (computed, isolated molecules, atoms numbered as in the SMILES, hydrogens last, from a machine-learned potential, ±0.004 eV)

### C=C(C)[C@H]1CCC=C[C@H]1c1ccc(C)cc1

conformer: shape, ΔE (eV)
1: C1-C2-C4-C5 143°; C8-C9-C10-C11 -142°, 0.000
2: C1-C2-C4-C5 -20°; C8-C9-C10-C11 37°, 0.014
3: C1-C2-C4-C5 -83°; C8-C9-C10-C11 25°, 0.127
4: C1-C2-C4-C5 124°; C8-C9-C10-C11 32°, 0.159
5: C1-C2-C4-C5 -108°; C8-C9-C10-C11 -44°, 0.204

### C=C(C)[C@H]1CCC=C[C@@H]1c1ccc(C)cc1

1: C1-C2-C4-C5 128°; C8-C9-C10-C11 -47°, 0.000
2: C1-C2-C4-C5 -46°; C8-C9-C10-C11 -48°, 0.006
3: C1-C2-C4-C5 -46°; C8-C9-C10-C11 134°, 0.008
4: C1-C2-C4-C5 -109°; C8-C9-C10-C11 -30°, 0.044
5: C1-C2-C4-C5 98°; C8-C9-C10-C11 -31°, 0.121

### CS[C@H]1CC[C@H]2NCCCC[C@@H]2CN1

1: C1-S2-C3-C4 77°, 0.000
2: C1-S2-C3-C4 -60°, 0.002
3: C1-S2-C3-C4 -179°, 0.047
4: C1-S2-C3-C4 -54°, 0.048
5: C1-S2-C3-C4 174°, 0.072

### CS[C@H]1CC[C@@H]2NCCCC[C@@H]2CN1

1: C1-S2-C3-C4 64°, 0.000
2: C1-S2-C3-C4 -70°, 0.028
3: C1-S2-C3-C4 64°, 0.106
4: C1-S2-C3-C4 -61°, 0.112
5: C1-S2-C3-C4 170°, 0.124

### C=C[C@H]1C[C@H](Cc2ccccc2)OC1=O

1: C1-C2-C3-C4 17°; C4-C5-C6-C7 -53°; C5-C6-C7-C8 -79°, 0.000
2: C1-C2-C3-C4 120°; C4-C5-C6-C7 -52°; C5-C6-C7-C8 -79°, 0.015
3: C1-C2-C3-C4 -116°; C4-C5-C6-C7 -51°; C5-C6-C7-C8 -79°, 0.053
4: C1-C2-C3-C4 17°; C4-C5-C6-C7 69°; C5-C6-C7-C8 -104°, 0.057
5: C1-C2-C3-C4 5°; C4-C5-C6-C7 67°; C5-C6-C7-C8 76°, 0.065

### C#CC/C(O)=C/C(=O)CCCl

1: C2-C3-C4-O5 -180°; C3-C4-O5-H15 180°; C4-C6-C7-O8 0°; C6-C7-C9-C10 -177°; C7-C9-C10-Cl11 179°; hydrogen bond O5-H···O8 1.66 Å, 0.000
2: C2-C3-C4-O5 179°; C3-C4-O5-H15 179°; C4-C6-C7-O8 0°; C6-C7-C9-C10 -145°; C7-C9-C10-Cl11 70°; hydrogen bond O5-H···O8 1.64 Å, 0.011
3: C2-C3-C4-O5 178°; C3-C4-O5-H15 -180°; C4-C6-C7-O8 -3°; C6-C7-C9-C10 -57°; C7-C9-C10-Cl11 -60°; hydrogen bond O5-H···O8 1.65 Å, 0.063
4: C2-C3-C4-O5 -69°; C3-C4-O5-H15 180°; C4-C6-C7-O8 -1°; C6-C7-C9-C10 179°; C7-C9-C10-Cl11 179°; hydrogen bond O5-H···O8 1.67 Å, 0.078
5: C2-C3-C4-O5 69°; C3-C4-O5-H15 180°; C4-C6-C7-O8 0°; C6-C7-C9-C10 -138°; C7-C9-C10-Cl11 69°; hydrogen bond O5-H···O8 1.65 Å, 0.086